Enthalpies of isomers, computed (gas phase, 298.15 K)

**C10H14N4O2 (±0.3 kcal/mol)**

{"isomer": "O=[N+]([O-])[C@@H]1C[C@@H](Cc2ncccn2)CCN1", "enthalpy_above_the_lowest_of_these_kcal_per_mol": 0.0}
{"isomer": "O=[N+]([O-])[C@@H]1C[C@H](Cc2ncccn2)CCN1", "enthalpy_above_the_lowest_of_these_kcal_per_mol": 2.0}

**C17H22N4O3 (±1 kcal/mol)**

{"isomer": "C[C@@]1(CNc2ncccc2C#N)C[C@@H]2[C@@H](CO)CN[C@]2(C(=O)O)C1", "enthalpy_above_the_lowest_of_these_kcal_per_mol": 0.0}
{"isomer": "CC(C)[C@@H]1CCC[C@](CO)(OC(=O)c2cccnc2)c2[nH]nnc21", "enthalpy_above_the_lowest_of_these_kcal_per_mol": 27.6}
{"isomer": "CC(=O)N[C@@H]1C[C@]2(N)CC[C@]12COc1cc(C#N)cc(CCO)n1", "enthalpy_above_the_lowest_of_these_kcal_per_mol": 42.2}
{"isomer": "O=C(C/N=N/[C@@H]1C[C@H]2CCCC[C@H]21)Nc1cccc(C(=O)CO)n1", "enthalpy_above_the_lowest_of_these_kcal_per_mol": 46.4}
{"isomer": "CC(C)[C@@]12CO[C@@](C)([N+](=O)[O-])C[C@@H]1N[C@@H](C#Cc1ccnnc1)C2", "enthalpy_above_the_lowest_of_these_kcal_per_mol": 140.4}

**C9H13N3O5 (±0.3 kcal/mol)**

{"isomer": "CO[C@@](O)(C(N)=O)[C@@H]1C[C@H](CO)c2nonc21", "enthalpy_above_the_lowest_of_these_kcal_per_mol": 0.0}
{"isomer": "CO[C@@](O)(C(N)=O)[C@@H]1C[C@@H](CO)c2nonc21", "enthalpy_above_the_lowest_of_these_kcal_per_mol": 0.2}
{"isomer": "CO[C@@](O)(C(N)=O)[C@H]1C[C@@H](CO)c2nonc21", "enthalpy_above_the_lowest_of_these_kcal_per_mol": 0.8}
{"isomer": "CO[C@@](O)(C(N)=O)[C@H]1C[C@H](CO)c2nonc21", "enthalpy_above_the_lowest_of_these_kcal_per_mol": 1.7}